# Fish of single atoms of H, O and S, H4S5O5, computed

Start (Å):
S (3.99, -0.03, -0.08); O (2.67, 0.65, -0.09); S (0.25, 1.84, 0.08); O (-0.80, 1.17, 0.04); H (-1.81, 0.38, 0.00); S (-2.90, -0.57, 0.00); O (-4.03, -1.47, 0.00); H (-3.99, -0.04, 0.05); S (-4.00, 1.40, 0.05); O (-2.98, 0.57, -0.11); H (-0.95, -1.14, 0.01); S (0.23, -1.82, -0.04); O (1.55, -1.31, -0.03); H (2.71, -0.57, 0.02)

Relaxed: H2S2O2, HS2O2 and HSO
Energy released: 3580 kJ/mol, ±2%

Heated to 2200 K, 1.5 ps at each temperature: H2S2O2, SO2, HSO and HS


# Snake of single atoms of B and N, B6N6

Start (Å):
N (-0.08, 0.00, -0.00); B (0.64, 1.13, 0.07); N (1.74, 1.74, -0.00); B (2.65, 0.91, 0.01); N (3.39, -0.18, 0.01); B (4.18, -1.25, -0.08); N (5.28, -1.91, 0.06); B (6.28, -0.80, -0.01); N (7.03, 0.33, -0.06); B (7.80, 1.63, 0.08); N (8.99, 1.66, -0.02); B (9.67, 0.60, -0.01)

Relaxed: B6N6
Energy released: 7.4 eV, ±2%

Relaxed positions (Å):
N (-2.42, 0.40, 0.02); B (-1.10, 0.36, 0.02); N (0.24, 0.31, 0.01); B (1.52, 0.30, 0.01); N (2.86, 0.28, 0.01); B (4.13, 0.26, 0.01); N (5.47, 0.24, 0.00); B (6.75, 0.26, 0.00); N (8.09, 0.27, 0.00); B (9.35, 0.33, -0.00); N (10.71, 0.40, -0.01); B (11.96, 0.48, -0.01)


# Spiral of single atoms of B and N, B14N14

Start (Å):
B -1.54 -0.08 -0.03
N -1.24 -1.55 -0.04
N 0.13 -2.36 0.02
B 1.58 -1.95 0.04
N 2.77 -0.94 0.03
N 2.96 0.65 -0.01
B 2.58 1.99 0.02
B 1.48 3.11 0.01
N -0.02 3.66 0.00
B -1.52 3.62 0.00
B -2.77 2.82 0.07
B -3.89 1.88 0.06
N -4.48 0.25 0.00
N -4.42 -1.20 0.02
B -3.95 -2.68 0.04
B -3.16 -3.76 -0.04
N -1.62 -4.66 0.02
N -0.29 -5.12 -0.03
B 1.41 -5.29 -0.07
N 2.82 -4.66 -0.03
B 3.99 -3.75 0.04
N 4.98 -2.63 -0.00
N 5.75 -1.19 -0.03
N 5.95 0.28 0.02
B 5.83 1.76 -0.02
N 5.42 3.25 -0.04
B 4.49 4.51 0.03
B 3.26 5.58 0.00

Relaxed: B14N14
Energy released: 1015 kcal/mol, ±2%

Relaxed positions (Å):
B (-1.11, 0.89, 1.11); N (-0.34, -0.11, 1.23); N (0.26, -1.23, 1.28); B (1.47, -1.42, 0.62); N (2.27, -0.32, 0.13); N (1.95, 0.84, 0.01); B (2.14, 2.14, -0.18); B (1.35, 3.75, -0.29); N (0.00, 3.86, -0.23); B (-1.09, 3.25, 0.05); B (-2.06, 1.99, 0.40); B (-3.26, 1.06, -0.17); N (-3.78, -0.02, -0.55); N (-3.83, -1.29, -0.68); B (-3.51, -2.50, -0.73); B (-2.48, -3.72, -0.58); N (-1.34, -4.18, -0.36); N (-0.09, -4.23, -0.06); B (1.01, -3.71, 0.19); N (2.06, -2.79, 0.44); B (3.42, -2.77, 0.21); N (4.64, -2.48, 0.09); N (5.84, -2.15, -0.33); N (6.10, -0.91, -0.43); B (5.25, 0.19, -0.25); N (4.81, 1.40, -0.23); B (3.92, 2.41, -0.26); B (2.89, 3.59, -0.32)

Heated to 2200 K, 1.5 ps at each temperature: B14N12 and N2 (nitrogen)


Start (Å):
B -1.55 -0.02 0.03
N -1.22 -1.57 0.05
B 0.15 -2.42 0.00
N 1.54 -2.05 0.02
B 2.74 -0.97 -0.05
N 3.08 0.66 -0.02
B 2.68 2.14 -0.04
N 1.49 3.21 0.15
B -0.03 3.76 -0.08
N -1.58 3.70 0.01
B -2.87 3.09 0.02
N -3.93 1.79 -0.04
B -4.61 0.38 0.03
N -4.57 -1.29 0.08
B -4.15 -2.78 0.08
N -3.04 -4.08 0.07
B -1.67 -4.81 -0.00
N -0.20 -5.35 -0.01
B 1.28 -5.40 0.03
N 2.82 -4.82 -0.08
B 4.22 -3.98 0.03
N 5.27 -2.72 -0.07
B 5.87 -1.30 -0.05
N 6.17 0.18 -0.07
B 5.98 1.84 -0.01
N 5.38 3.26 -0.02
B 4.48 4.56 -0.01
N 3.41 5.80 0.03

Relaxed: B14N14
Energy released: 1128 kcal/mol, ±2%


# Spring of single atoms of Mg and O, Mg14O11

Start (Å):
O (3.40, -0.00, 0.01); O (2.61, 1.99, 0.56); O (0.91, 3.07, 0.86); Mg (-1.32, 2.90, 1.30); Mg (-2.79, 1.72, 1.83); Mg (-3.33, -0.28, 2.24); Mg (-2.45, -2.17, 2.76); O (-0.63, -3.26, 3.04); Mg (1.44, -3.01, 3.51); Mg (2.89, -1.42, 4.01); Mg (3.22, 0.60, 4.42); Mg (2.33, 2.38, 4.92); Mg (0.33, 3.16, 5.40); Mg (-1.77, 2.87, 5.79); O (-3.00, 1.26, 6.35); O (-3.28, -0.94, 6.69); O (-2.12, -2.57, 7.23); O (-0.08, -3.35, 7.62); Mg (1.88, -2.67, 8.10); Mg (3.10, -1.02, 8.44); O (3.03, 1.22, 9.01); Mg (1.78, 2.74, 9.35); Mg (-0.28, 3.14, 9.79); O (-2.01, 2.43, 10.22); O (-3.29, 0.72, 10.74)

Relaxed: Mg13O9 and MgO2
Energy released: 61.7 eV, ±2%

Relaxed positions (Å):
O -0.94 2.62 4.26
O 1.89 1.05 4.44
O 2.49 2.13 3.46
Mg 0.49 1.72 3.21
Mg -2.14 1.79 2.80
Mg -3.81 -0.64 4.13
Mg -2.40 -3.54 4.56
O -0.80 -4.32 4.77
Mg 0.95 -3.96 4.85
Mg 3.22 -2.35 3.23
Mg 3.77 0.47 3.73
Mg 2.71 2.67 5.41
Mg -0.07 3.77 5.55
Mg -2.37 2.02 5.53
O -3.35 1.13 4.16
O -3.71 -2.25 5.16
O -3.66 -2.46 3.57
O 2.63 -3.20 4.84
Mg 3.25 -2.23 6.37
Mg 4.11 0.54 6.77
O 3.10 2.09 7.19
Mg 1.55 2.75 8.01
Mg -1.75 2.86 8.29
O -2.25 4.07 9.78
O -2.35 2.77 10.17

Heated to 2200 K, 1.5 ps at each temperature: Mg14O11


# Tree of single atoms of S and Zn, Zn8S4

Start (Å):
Zn 0.03 -0.03 -0.07
Zn 0.07 2.06 -0.02
Zn 0.07 4.18 -0.07
Zn -0.07 6.40 -0.05
Zn -0.05 8.57 -0.04
Zn -0.05 10.60 0.02
S -4.57 4.46 0.14
S -2.20 3.74 -0.04
S 2.25 3.84 -0.07
S 4.57 4.59 0.01
Zn -2.99 8.29 -0.01
Zn 3.08 8.36 0.07

Relaxed: Zn7S4 and Zn
Energy released: 218 kcal/mol, ±2%

Relaxed positions (Å):
Zn (0.21, -1.87, -0.07); Zn (0.15, 1.20, -0.01); Zn (0.45, 3.92, 0.03); Zn (-0.03, 7.08, -0.05); Zn (-0.29, 9.63, -0.10); Zn (-2.15, 11.49, -0.03); S (-2.08, 6.25, 0.03); S (-1.72, 4.15, 0.08); S (2.58, 3.35, -0.02); S (3.95, 4.98, 0.03); Zn (-3.09, 8.67, 0.01); Zn (2.17, 6.21, -0.04)

Heated to 2200 K, 1.5 ps at each temperature: Zn5S2, ZnS2 and 2 Zn